Tautomeric equilibria (computed, isolated molecules, 298.15 K, ±0.02 eV):

| tautomer A | tautomer B | ΔH (A to B) (eV) | ΔG (A to B) (eV) |
| --- | --- | --- | --- |
| CC(=O)NCCc1cccc(C)c1 | CC(O)=NCCc1cccc(C)c1 | 0.521 | 0.563 |
| CC(=O)NCCc1cccc(C)c1 | C=C(O)NCCc1cccc(C)c1 | 1.076 | 1.112 |